# Calculated effects of one substituent (gas phase, 298.15 K, from a machine-learned potential, ±0.5 kcal/mol)

## Bond dissociation enthalpy

substituent: molecule | product | bond dissociation enthalpy (kcal/mol)
- tert-butyl: CC(=O)CC(C)(C)C(C)(C)C | C[C](CC(C)=O)C(C)(C)C + [CH3] | 82.3
- ethynyl: C#CC(C)(C)CC(C)=O | C#C[C](C)CC(C)=O + [CH3] | 75.4
- methylthio: CSC(C)(C)CC(C)=O | CS[C](C)CC(C)=O + [CH3] | 80.5
- chloro: CC(=O)CC(C)(C)Cl | C[C](Cl)CC(C)=O + [CH3] | 87.1
- carboxy: CC(=O)CC(C)(C)C(=O)O | C[C](CC(C)=O)C(=O)O + [CH3] | 80.3
- bromo: CC(=O)CC(C)(C)Br | C[C](Br)CC(C)=O + [CH3] | 87.7
- H: CC(=O)CC(C)C | C[CH]CC(C)=O + [CH3] | 88.6
- ethyl: CCC(C)(C)CC(C)=O | CC[C](C)CC(C)=O + [CH3] | 85.8
- hydroxy: CC(=O)CC(C)(C)O | C[C](O)CC(C)=O + [CH3] | 85.0
- hydroxymethyl: CC(=O)CC(C)(C)CO | C[C](CO)CC(C)=O + [CH3] | 87.2
- fluoro: CC(=O)CC(C)(C)F | C[C](F)CC(C)=O + [CH3] | 90.7
- methoxy: COC(C)(C)CC(C)=O | CO[C](C)CC(C)=O + [CH3] | 84.0
- cyano: CC(=O)CC(C)(C)C#N | C[C](C#N)CC(C)=O + [CH3] | 79.0
- acetyl: CC(=O)CC(C)(C)C(C)=O | C[C](CC(C)=O)C(C)=O + [CH3] | 78.9
- cyclopropyl: CC(=O)CC(C)(C)C1CC1 | C[C](CC(C)=O)C1CC1 + [CH3] | 83.5
- trifluoromethyl: CC(=O)CC(C)(C)C(F)(F)F | C[C](CC(C)=O)C(F)(F)F + [CH3] | 88.4
- methoxycarbonyl: COC(=O)C(C)(C)CC(C)=O | COC(=O)[C](C)CC(C)=O + [CH3] | 80.9
- amino: CC(=O)CC(C)(C)N | C[C](N)CC(C)=O + [CH3] | 81.6
- vinyl: C=CC(C)(C)CC(C)=O | C=C[C](C)CC(C)=O + [CH3] | 71.6
- isopropyl: CC(=O)CC(C)(C)C(C)C | C[C](CC(C)=O)C(C)C + [CH3] | 85.0

## Proton affinity

substituent: molecule | product | proton affinity (kcal/mol)
- H: OCCCCCl | [OH2+]CCCCCl | 197.1
- hydroxymethyl: OCC(CO)CCCl | OCC(C[OH2+])CCCl | 208.8
- 4-aminophenyl: Nc1ccc(C(CO)CCCl)cc1 | Nc1ccc(C(C[OH2+])CCCl)cc1 | 199.1
- 4-pyridyl: OCC(CCCl)c1ccncc1 | [OH2+]CC(CCCl)c1ccncc1 | 193.6
- tert-butyl: CC(C)(C)C(CO)CCCl | CC(C)(C)C(C[OH2+])CCCl | 200.3
- methylthio: CSC(CO)CCCl | CSC(C[OH2+])CCCl | 201.3